Reaction thermochemistry, computed (isolated molecules, 298.15 K, ±0.03 eV)

reaction	type	ΔH (eV)	Gibbs energy of reaction (eV)
C=Cc1ccc(OC(C)=O)o1 + bromine (BrBr) → CC(=O)Oc1ccc(C(Br)CBr)o1	addition of bromine to the C=C bond	-1.071	-0.577
C=Cc1ccc(OS(C)(=O)=O)o1 + chlorine (ClCl) → C=Cc1ccc(OS(=O)(=O)CCl)o1 + hydrogen chloride (Cl)	chlorination of a saturated carbon	-0.908	-0.868
C=Cc1ccc(P(C)(C)=O)o1 + bromine (BrBr) → CP(C)(=O)c1ccc(C(Br)CBr)o1	addition of bromine to the C=C bond	-1.072	-0.571